**Isomers of C11H12O4S (computed, gas phase, 298.15 K, ±3 kJ/mol)**

{"isomer": "C[S@@](=O)C(=O)CCC(=O)Oc1ccccc1", "enthalpy_above_the_lowest_of_these_kj_per_mol": 59.1}
{"isomer": "COc1ccc(CC(=O)OC(=O)CS)cc1", "enthalpy_above_the_lowest_of_these_kj_per_mol": 0.0}
{"isomer": "COC(=O)CC(=S)OCOc1ccccc1", "enthalpy_above_the_lowest_of_these_kj_per_mol": 53.9}